Reaction energies (calculated, gas phase, 298.15 K, from a machine-learned potential, ±0.7 kcal/mol):

reaction: type | reaction enthalpy (kcal/mol) | Gibbs energy of reaction (kcal/mol)
Clc1ccc(Cl)nc1 + nitric acid (O[N+](=O)[O-]) -> O=[N+]([O-])c1nc(Cl)ccc1Cl + water (O): nitration of the aromatic ring with nitric acid | -21.7 | -20.7
Clc1ccc(Cl)nc1 + nitric acid (O[N+](=O)[O-]) -> O=[N+]([O-])c1cc(Cl)cnc1Cl + water (O): nitration of the aromatic ring with nitric acid | -20.3 | -19.0